## Computed electron affinities of radicals (isolated molecules, 298.15 K, from a machine-learned potential, ±0.5 kcal/mol)

radical: anion, electron affinity (kcal/mol)
[O]C(=O)C1CCCC1F: O=C([O-])C1CCCC1F, 85.3
O=C(O)[C]1CCCC1F: O=C(O)[C-]1CCCC1F, 48.0
O=C[C]1CCCC1CO: O=C[C-]1CCCC1CO, 48.0
[O]P(=O)(O)C1CCCC1: O=P([O-])(O)C1CCCC1, 95.9
O=[N+]([O-])C1CCCC1[S]: O=[N+]([O-])C1CCCC1[S-], 62.9
[O]C1CCCC1C1CC1: [O-]C1CCCC1C1CC1, 45.2
[O]C1CCCC1F: [O-]C1CCCC1F, 51.2
[O]CC1CCCC1CO: [O-]CC1CCCC1CO, 64.1
[O]CC1CCCC1F: [O-]CC1CCCC1F, 50.8
OCC1CCCC1[S]: OCC1CCCC1[S-], 59.3